Conformers, calculated (gas phase, atoms numbered as in the SMILES, hydrogens last, ±0.004 eV):

COC[P@](C)Cc1nc2c(s1)[C@@H](N(C)[C@H]1CCCCNC1)S2

conformer: shape | ΔE (eV)
1: C1-O2-C3-P4 68°; O2-C3-P4-C5 -107°; C3-P4-C6-C7 62°; P4-C6-C7-N8 -69°; C10-C12-N13-C14 49° | 0.000
2: C1-O2-C3-P4 -101°; O2-C3-P4-C5 40°; C3-P4-C6-C7 41°; P4-C6-C7-N8 75°; C10-C12-N13-C14 41° | 0.007
3: C1-O2-C3-P4 65°; O2-C3-P4-C5 -101°; C3-P4-C6-C7 -79°; P4-C6-C7-N8 87°; C10-C12-N13-C14 43° | 0.007
4: C1-O2-C3-P4 -175°; O2-C3-P4-C5 -174°; C3-P4-C6-C7 -59°; P4-C6-C7-N8 -71°; C10-C12-N13-C14 46° | 0.014

N#Cc1ccc(CSC(=O)CCC(=O)O)cc1

1: C5-C6-C7-S8 -107°; C6-C7-S8-C9 80°; C7-S8-C9-O10 5°; S8-C9-C11-C12 -162°; C9-C11-C12-C13 67° | 0.000
2: C5-C6-C7-S8 95°; C6-C7-S8-C9 -87°; C7-S8-C9-O10 -1°; S8-C9-C11-C12 -157°; C9-C11-C12-C13 65° | 0.002
3: C5-C6-C7-S8 80°; C6-C7-S8-C9 85°; C7-S8-C9-O10 5°; S8-C9-C11-C12 -151°; C9-C11-C12-C13 -173° | 0.041
4: C5-C6-C7-S8 90°; C6-C7-S8-C9 -178°; C7-S8-C9-O10 -1°; S8-C9-C11-C12 163°; C9-C11-C12-C13 -66° | 0.054
5: C5-C6-C7-S8 -88°; C6-C7-S8-C9 -180°; C7-S8-C9-O10 2°; S8-C9-C11-C12 -167°; C9-C11-C12-C13 -176° | 0.098

COc1ccc(Br)o1

conformer: shape; ΔE (eV)
1: C1-O2-C3-C4 -1°; 0.000
2: C1-O2-C3-C4 180°; 0.054

CNc1cnnc(B(O)OC(=O)Nc2ccccn2)n1

conformer: shape | ΔE (eV)
1: C1-N2-C3-C4 177°; N6-C7-B8-O9 10°; C7-B8-O9-H26 -3°; C7-B8-O10-C11 32°; B8-O10-C11-O12 52°; hydrogen bond O9-H···N6 2.28 Å | 0.000
2: C1-N2-C3-C4 5°; N6-C7-B8-O9 -168°; C7-B8-O9-H26 179°; C7-B8-O10-C11 -178°; B8-O10-C11-O12 -1°; hydrogen bond O9-H···O12 1.86 Å | 0.068
3: C1-N2-C3-C4 -176°; N6-C7-B8-O9 -11°; C7-B8-O9-H26 4°; C7-B8-O10-C11 -35°; B8-O10-C11-O12 -51°; hydrogen bond O9-H···N6 2.30 Å | 0.132
4: C1-N2-C3-C4 -179°; N6-C7-B8-O9 -178°; C7-B8-O9-H26 0°; C7-B8-O10-C11 -178°; B8-O10-C11-O12 -172°; hydrogen bond O9-H···N20 2.14 Å; hydrogen bond N13-H···O9 1.93 Å | 0.237
5: C1-N2-C3-C4 174°; N6-C7-B8-O9 -13°; C7-B8-O9-H26 -178°; C7-B8-O10-C11 -179°; B8-O10-C11-O12 -8°; hydrogen bond O9-H···O12 1.88 Å | 0.396

C1CC[C@]23NCC[C@H]2OCCC[C@H]3C1

1: N5 on C4 axial; C8 on C4 equatorial; C12 on C13 equatorial | 0.000
2: N5 on C4 axial; C8 on C4 equatorial; C12 on C13 equatorial | 0.034
3: N5 on C4 axial; C8 on C4 equatorial; C12 on C13 equatorial | 0.088
4: N5 on C4 axial; C8 on C4 equatorial; C12 on C13 equatorial | 0.155
5: N5 on C4 axial; C8 on C4 equatorial; C12 on C13 equatorial | 0.196

C1CC[C@]23NCC[C@H]2OCCC[C@@H]3C1

1: N5 on C4 axial; C8 on C4 equatorial; C12 on C13 axial | 0.000
2: N5 on C4 axial; C8 on C4 equatorial; C12 on C13 axial | 0.014
3: N5 on C4 equatorial; C8 on C4 axial; C12 on C13 equatorial | 0.088
4: N5 on C4 axial; C8 on C4 equatorial; C12 on C13 axial | 0.130
5: N5 on C4 axial; C8 on C4 equatorial; C12 on C13 axial | 0.211